Calculated effects of one substituent (gas phase, 298.15 K, ±0.5 kcal/mol)

Bond dissociation enthalpy:

substituent: molecule, product, bond dissociation enthalpy (kcal/mol)
H: CC(C)CF, C[CH]C + [CH2]F, 90.4
ethyl: CCCC(C)CF, C[CH]CCC + [CH2]F, 90.3
aminomethyl: CC(CF)CCN, C[CH]CCN + [CH2]F, 90.5
hydroxymethyl: CC(CF)CCO, C[CH]CCO + [CH2]F, 90.7
methoxy: COCC(C)CF, C[CH]COC + [CH2]F, 92.0

tert-butyl: CC(CC(N)=O)CC(C)(C)C, CC([CH]C(C)(C)C)CC(N)=O + [H], 97.6
acetamido: CC(=O)NCC(C)CC(N)=O, CC(=O)N[CH]C(C)CC(N)=O + [H], 93.8
fluoro: CC(CF)CC(N)=O, CC([CH]F)CC(N)=O + [H], 100.2
carbamoyl: CC(CC(N)=O)CC(N)=O, CC([CH]C(N)=O)CC(N)=O + [H], 95.5
acetoxy: CC(=O)OCC(C)CC(N)=O, CC(=O)O[CH]C(C)CC(N)=O + [H], 100.2

Proton affinity:

substituent: molecule, product, proton affinity (kcal/mol)
difluoromethyl: N#CC(N)(CCl)C(F)F, [NH+]#CC(N)(CCl)C(F)F, 185.6
cyano: N#CC(N)(C#N)CCl, N#CC(N)(C#[NH+])CCl, 177.9
methyl: CC(N)(C#N)CCl, CC(N)(C#[NH+])CCl, 190.4
H: N#CC(N)CCl, [NH+]#CC(N)CCl, 187.5
phenoxy: N#CC(N)(CCl)Oc1ccccc1, [NH+]#CC(N)(CCl)Oc1ccccc1, 187.7